**Enthalpies of isomers, computed (gas phase, 298.15 K)**

**C6H9NO (±1.5 kJ/mol)**

isomer: relative enthalpy (kJ/mol)
C=C[C@@H]1CNC(=O)C1: 0
OCCn1cccc1: 43
COCc1ccc[nH]1: 64
C=C(/C=C\N)C(C)=O: 78
N#C[C@@H](O)CC1CC1: 116
CC#CCO/C=C\N: 251
CON1C=CC=CC1: 272
C#C/C(CCC)=N\O: 301

**C11H19NO2S (±1 kJ/mol)**

CC(C)[C@@H]1C[C@]2([N+](=O)[O-])CCC[C@@H]2CS1: 0
CC(C)[C@@H]1C[C@@]2([N+](=O)[O-])CCC[C@H]2CS1: 4
CC(C)[C@@H]1C[C@]2([N+](=O)[O-])CCC[C@H]2CS1: 7
CC(C)[C@@H]1C[C@@]2([N+](=O)[O-])CCC[C@@H]2CS1: 25

**C8H14N2O2 (±0.9 kJ/mol)**

N#C[C@@H]1CNCCO[C@H]1CCO: 0
N#C[C@@H]1CNCCO[C@@H]1CCO: 9

**C12H14N2O2 (±3 kJ/mol)**

NC(=O)N1C[C@@H](Cc2ccccc2)CC1=O: 0
NC(=O)[C@@H]1CC(=O)N(Cc2ccccc2)C1: 47
CC(=O)NN1C[C@@H](c2ccccc2)CC1=O: 144

**C8H13NO2 (±0.9 kJ/mol)**

C=C[C@@H](N)O/C=C/CC(C)=O: 0
C=C[C@@H](N)O/C=C\CC(C)=O: 0

**C14H16N4O2S (±4 kJ/mol)**

CC(=O)NCC(=O)N(Cc1ccncc1)c1sccc1N: 0
C#COC/C(=N/[C@@]1(C)[C@@H](OC)CC[C@@H]1C#C)c1nnsn1: 660

**C8H11Cl (±0.8 kJ/mol)**

C=C(C)/C=C/C=C/CCl: 0
C=C(C)/C=C/C=C\CCl: 6
C=C(C)/C=C\C=C\CCl: 18
C=C(C)/C=C\C=C/CCl: 25

**C6H13NSi (±0.8 kJ/mol)**

C[Si](C)(C)/C=C/C=N: 0
C[Si](C)(C)/C=C\C=N: 6